**Calculated bond dissociation enthalpy by substituent (gas phase, 298.15 K, ±0.4 kcal/mol)**

| substituent | molecule | product | bond dissociation enthalpy (kcal/mol) |
| --- | --- | --- | --- |
| 2-thienyl | CC(=O)Cc1cccs1 (2-(2-oxopropyl)thiophene) | CC(=O)[CH]c1cccs1 + [H] | 79.7 |
| acetamido | CC(=O)CNC(C)=O | CC(=O)[CH]NC(C)=O + [H] | 81.3 |
| 4-methylphenyl | CC(=O)Cc1ccc(C)cc1 | CC(=O)[CH]c1ccc(C)cc1 + [H] | 83.4 |
| 4-chlorophenyl | CC(=O)Cc1ccc(Cl)cc1 | CC(=O)[CH]c1ccc(Cl)cc1 + [H] | 83.4 |
| phenyl | CC(=O)Cc1ccccc1 ((2-oxopropyl)benzene) | CC(=O)[CH]c1ccccc1 + [H] | 83.8 |
| isopropenyl | C=C(C)CC(C)=O | C=C(C)[CH]C(C)=O + [H] | 83.9 |
| methoxy | COCC(C)=O | CO[CH]C(C)=O + [H] | 84.2 |
| methylthio | CSCC(C)=O | CS[CH]C(C)=O + [H] | 84.9 |
| formyl | CC(=O)CC=O | CC(=O)[CH]C=O + [H] | 89.5 |
| carbamoyl | CC(=O)CC(N)=O | CC(=O)[CH]C(N)=O + [H] | 91.1 |
| 2-hydroxyethyl | CC(=O)CCCO | CC(=O)[CH]CCO + [H] | 91.8 |
| benzyl | CC(=O)CCc1ccccc1 | CC(=O)[CH]Cc1ccccc1 + [H] | 91.9 |
| tert-butyl | CC(=O)CC(C)(C)C | CC(=O)[CH]C(C)(C)C + [H] | 92.4 |
| fluoromethyl | CC(=O)CCF | CC(=O)[CH]CF + [H] | 93.6 |
| aminomethyl | CC(=O)CCN | CC(=O)[CH]CN + [H] | 93.6 |
| cyanomethyl | CC(=O)CCC#N | CC(=O)[CH]CC#N + [H] | 94.1 |
| methylsulfinyl | CC(=O)CS(C)=O | CC(=O)[CH]S(C)=O + [H] | 94.6 |
| trimethylsilyl | CC(=O)C[Si](C)(C)C | CC(=O)[CH][Si](C)(C)C + [H] | 94.8 |
| trifluoromethyl | CC(=O)CC(F)(F)F | CC(=O)[CH]C(F)(F)F + [H] | 97.8 |
| methylsulfonyl | CC(=O)CS(C)(=O)=O | CC(=O)[CH]S(C)(=O)=O + [H] | 99.0 |